Calculated geometry (isolated molecules, Å, at the energy minimum)

CS[C@@H](O)C(=O)CC#N, C5H7NO2S

16
C5H7NO2S
C 0.5554 -0.0961 -2.2357
S -0.0922 -1.3113 -1.0740
C 0.7337 -0.7184 0.4507
O 2.1087 -0.6016 0.3451
C 0.1040 0.6246 0.7431
O 0.7405 1.6399 0.5734
C -1.3610 0.7081 1.1495
C -1.8949 -0.5195 1.7307
N -2.2905 -1.4945 2.2084
H 0.2137 0.9122 -2.0092
H 1.6414 -0.1325 -2.2425
H 0.1818 -0.3881 -3.2136
H 0.4647 -1.4574 1.2048
H 2.2913 0.3439 0.2512
H -1.9379 0.9619 0.2602
H -1.4587 1.5286 1.8578

Rotational constants (GHz): 1.852, 1.096, 0.916

CSCC(=O)[C@@H](O)CCl, C5H9ClO2S

18
C5H9ClO2S
C 2.1920 1.0516 -0.7615
S 1.5204 -0.5084 -1.3595
C -0.1877 -0.0032 -1.6877
C -0.8332 0.4012 -0.3900
O -0.9704 1.5644 -0.0810
C -1.3229 -0.7066 0.5494
O -0.8568 -1.9860 0.2121
C -1.0789 -0.3424 2.0011
Cl 0.6687 -0.3620 2.3692
H 1.7126 1.3584 0.1644
H 3.2493 0.8756 -0.5791
H 2.0794 1.8254 -1.5173
H -0.6734 -0.8769 -2.1168
H -0.2076 0.8348 -2.3804
H -2.4088 -0.7383 0.4132
H 0.1043 -1.9754 0.3009
H -1.5462 -1.0710 2.6547
H -1.4407 0.6589 2.2084

Rotational constants (GHz): 1.474, 0.920, 0.817

CSCC(=O)[C@@H](O)CN, C5H11NO2S

20
C5H11NO2S
C 0.9671 -2.7385 0.9889
S 1.5313 -1.0790 1.4050
C -0.0679 -0.2421 1.4495
C -0.7687 -0.2683 0.1171
O -1.8605 -0.7822 -0.0110
C -0.0772 0.3214 -1.1063
O -0.9925 0.3674 -2.1739
C 0.4484 1.7183 -0.8345
N -0.6332 2.5252 -0.2820
H 0.4931 -2.7640 0.0095
H 1.8483 -3.3746 0.9729
H 0.2731 -3.1048 1.7419
H 0.1291 0.7929 1.7266
H -0.7187 -0.6972 2.1935
H 0.7668 -0.3325 -1.3537
H -1.7558 -0.1523 -1.8853
H 0.8621 2.1013 -1.7721
H 1.2630 1.6618 -0.1120
H -0.3254 3.4726 -0.1130
H -1.3824 2.5746 -0.9611

Rotational constants (GHz): 2.103, 0.894, 0.784

CSCC(=O)[C@@H](O)c1ccc([N+](=O)[O-])cc1, C10H11NO4S

27
C10H11NO4S
C -3.9319 -1.5896 1.5819
S -2.8155 -1.8714 0.1962
C -1.2448 -1.4371 0.9850
C -1.2408 0.0301 1.3038
O -1.4725 0.4430 2.4209
C -1.0022 1.0409 0.1752
O -1.1473 2.3359 0.6817
C 0.3701 0.8278 -0.4250
C 0.5219 0.0703 -1.5847
C 1.7829 -0.1642 -2.1168
C 2.8802 0.3779 -1.4678
N 4.2188 0.1368 -2.0222
O 4.2971 -0.5394 -3.0372
O 5.1714 0.6249 -1.4332
C 2.7602 1.1453 -0.3188
C 1.4928 1.3675 0.2003
H -3.9091 -0.5527 1.9071
H -3.6785 -2.2439 2.4127
H -4.9290 -1.8322 1.2234
H -1.1087 -2.0101 1.8996
H -0.4676 -1.6899 0.2664
H -1.7544 0.8448 -0.5951
H -1.3760 2.2291 1.6165
H -0.3515 -0.3308 -2.0829
H 1.9241 -0.7421 -3.0162
H 3.6440 1.5532 0.1453
H 1.3664 1.9759 1.0840

Rotational constants (GHz): 1.036, 0.217, 0.194

C[Si](C)(C)[C@@H](O)C(=O)CCN, C7H17NO2Si

28
C7H17NO2Si
C 0.9142 -0.0255 2.1101
Si -0.0464 -1.1323 0.9624
C -0.8731 -2.5201 1.8887
C 1.0721 -1.8088 -0.3707
C -1.4944 -0.0852 0.2482
O -2.2689 0.3074 1.3724
C -1.0253 1.1089 -0.5095
O -1.0594 2.2097 0.0172
C -0.5236 0.9162 -1.9191
C 0.5132 1.9572 -2.3038
N 1.6415 1.8894 -1.3728
H 0.2686 0.3914 2.8823
H 1.3764 0.7975 1.5640
H 1.7107 -0.5880 2.5999
H -1.5889 -2.1216 2.6066
H -1.4076 -3.1856 1.2092
H -0.1372 -3.1169 2.4297
H 1.6495 -1.0115 -0.8401
H 1.7746 -2.5170 0.0732
H 0.5175 -2.3424 -1.1446
H -2.0961 -0.7138 -0.4190
H -2.1486 1.2667 1.4274
H -0.1206 -0.0899 -2.0304
H -1.3987 0.9888 -2.5717
H 0.8795 1.7335 -3.3047
H 0.0414 2.9421 -2.3336
H 2.4388 2.3801 -1.7538
H 1.3907 2.3698 -0.5174

Rotational constants (GHz): 1.306, 0.675, 0.571

C[Si](C)(C)[C@@H](O)C(=O)COc1ccccc1, C12H18O3Si

34
C12H18O3Si
C -2.1792 -2.3902 -1.7914
Si -0.7507 -1.1944 -1.8439
C -0.6319 -0.3470 -3.4952
C 0.8585 -2.0554 -1.4553
C -1.1530 0.2007 -0.5826
O -2.2502 0.9142 -1.1326
C -1.5164 -0.3200 0.7648
O -2.6685 -0.2762 1.1569
C -0.4568 -0.9744 1.6331
O 0.8626 -0.5833 1.3302
C 1.2482 0.6708 1.7206
C 2.5715 1.0022 1.4309
C 3.0592 2.2520 1.7750
C 2.2365 3.1810 2.4102
C 0.9221 2.8429 2.6922
C 0.4141 1.5893 2.3495
H -3.1248 -1.8653 -1.9282
H -2.0885 -3.1353 -2.5831
H -2.2260 -2.9221 -0.8395
H -0.4627 -1.0772 -4.2883
H 0.1946 0.3647 -3.5131
H -1.5507 0.1956 -3.7124
H 0.8327 -2.6060 -0.5156
H 1.6805 -1.3414 -1.3954
H 1.0877 -2.7654 -2.2527
H -0.2832 0.8588 -0.4872
H -2.9729 0.7918 -0.4997
H -0.7102 -0.7989 2.6796
H -0.4969 -2.0491 1.4513
H 3.1948 0.2673 0.9416
H 4.0855 2.5027 1.5475
H 2.6190 4.1547 2.6786
H 0.2719 3.5544 3.1809
H -0.6170 1.3584 2.5731

Rotational constants (GHz): 0.804, 0.292, 0.268